**Conformers, calculated (gas phase, atoms numbered as in the SMILES, hydrogens last, ±0.1 kcal/mol)**

C=C[C@H](O/C=C/S(C)(=O)=O)C1CC1:

conformer	shape	relative energy (kcal/mol)
1	C1-C2-C3-O4 -134°; C2-C3-O4-C5 76°; C3-O4-C5-C6 -1°; C5-C6-S7-C8 109°; C2-C3-C11-C12 -89°	0.00
2	C1-C2-C3-O4 -117°; C2-C3-O4-C5 72°; C3-O4-C5-C6 -177°; C5-C6-S7-C8 -110°; C2-C3-C11-C12 -87°	0.63
3	C1-C2-C3-O4 -139°; C2-C3-O4-C5 76°; C3-O4-C5-C6 -2°; C5-C6-S7-C8 109°; C2-C3-C11-C12 30°	0.68
4	C1-C2-C3-O4 5°; C2-C3-O4-C5 77°; C3-O4-C5-C6 -173°; C5-C6-S7-C8 113°; C2-C3-C11-C12 -87°	0.82
5	C1-C2-C3-O4 -138°; C2-C3-O4-C5 75°; C3-O4-C5-C6 0°; C5-C6-S7-C8 -108°; C2-C3-C11-C12 31°	0.92

C=C[C@H](O/C=C\S(C)(=O)=O)C1CC1:

conformer	shape	relative energy (kcal/mol)
1	C1-C2-C3-O4 10°; C2-C3-O4-C5 78°; C3-O4-C5-C6 -162°; C5-C6-S7-C8 -63°; C2-C3-C11-C12 -88°	0.00
2	C1-C2-C3-O4 -125°; C2-C3-O4-C5 61°; C3-O4-C5-C6 -157°; C5-C6-S7-C8 -68°; C2-C3-C11-C12 154°	0.83
3	C1-C2-C3-O4 -132°; C2-C3-O4-C5 67°; C3-O4-C5-C6 -145°; C5-C6-S7-C8 -65°; C2-C3-C11-C12 36°	1.62
4	C1-C2-C3-O4 -8°; C2-C3-O4-C5 -77°; C3-O4-C5-C6 -153°; C5-C6-S7-C8 -65°; C2-C3-C11-C12 -100°	2.18

C=C[C@H](O/C=C/S(C)(=O)=O)[S@](C)=O:

conformer	shape	relative energy (kcal/mol)
1	C1-C2-C3-O4 -4°; C2-C3-O4-C5 157°; C3-O4-C5-C6 3°; C5-C6-S7-C8 -113°; C2-C3-S11-C12 56°	0.00
2	C1-C2-C3-O4 20°; C2-C3-O4-C5 150°; C3-O4-C5-C6 12°; C5-C6-S7-C8 -112°; C2-C3-S11-C12 -57°	0.70
3	C1-C2-C3-O4 -159°; C2-C3-O4-C5 158°; C3-O4-C5-C6 3°; C5-C6-S7-C8 112°; C2-C3-S11-C12 50°	0.77
4	C1-C2-C3-O4 0°; C2-C3-O4-C5 85°; C3-O4-C5-C6 -178°; C5-C6-S7-C8 -112°; C2-C3-S11-C12 62°	1.07
5	C1-C2-C3-O4 -109°; C2-C3-O4-C5 -47°; C3-O4-C5-C6 -170°; C5-C6-S7-C8 -100°; C2-C3-S11-C12 -179°	1.66

C=C[C@H](O/C=C\S(C)(=O)=O)[S@](C)=O:

conformer	shape	relative energy (kcal/mol)
1	C1-C2-C3-O4 -114°; C2-C3-O4-C5 -57°; C3-O4-C5-C6 -165°; C5-C6-S7-C8 -67°; C2-C3-S11-C12 176°	0.00
2	C1-C2-C3-O4 -12°; C2-C3-O4-C5 -65°; C3-O4-C5-C6 -163°; C5-C6-S7-C8 -66°; C2-C3-S11-C12 179°	0.04
3	C1-C2-C3-O4 -125°; C2-C3-O4-C5 67°; C3-O4-C5-C6 167°; C5-C6-S7-C8 63°; C2-C3-S11-C12 177°	0.37
4	C1-C2-C3-O4 -21°; C2-C3-O4-C5 -60°; C3-O4-C5-C6 159°; C5-C6-S7-C8 67°; C2-C3-S11-C12 177°	1.15

C=C[C@H](O/C=C/S(C)(=O)=O)SC:

conformer	shape	relative energy (kcal/mol)
1	C1-C2-C3-O4 6°; C2-C3-O4-C5 161°; C3-O4-C5-C6 2°; C5-C6-S7-C8 -110°; C2-C3-S11-C12 60°	0.00
2	C1-C2-C3-O4 6°; C2-C3-O4-C5 167°; C3-O4-C5-C6 174°; C5-C6-S7-C8 109°; C2-C3-S11-C12 60°	0.51
3	C1-C2-C3-O4 -130°; C2-C3-O4-C5 160°; C3-O4-C5-C6 3°; C5-C6-S7-C8 -110°; C2-C3-S11-C12 55°	1.45
4	C1-C2-C3-O4 -134°; C2-C3-O4-C5 79°; C3-O4-C5-C6 -2°; C5-C6-S7-C8 111°; C2-C3-S11-C12 -176°	1.56

C=C[C@H](O/C=C\S(C)(=O)=O)SC:

conformer	shape	relative energy (kcal/mol)
1	C1-C2-C3-O4 15°; C2-C3-O4-C5 72°; C3-O4-C5-C6 -161°; C5-C6-S7-C8 -67°; C2-C3-S11-C12 57°	0.00
2	C1-C2-C3-O4 -9°; C2-C3-O4-C5 -72°; C3-O4-C5-C6 -160°; C5-C6-S7-C8 -64°; C2-C3-S11-C12 -173°	0.21
3	C1-C2-C3-O4 -4°; C2-C3-O4-C5 164°; C3-O4-C5-C6 -176°; C5-C6-S7-C8 -67°; C2-C3-S11-C12 59°	0.24
4	C1-C2-C3-O4 -113°; C2-C3-O4-C5 -68°; C3-O4-C5-C6 -160°; C5-C6-S7-C8 -65°; C2-C3-S11-C12 -177°	1.11
5	C1-C2-C3-O4 6°; C2-C3-O4-C5 172°; C3-O4-C5-C6 161°; C5-C6-S7-C8 177°; C2-C3-S11-C12 62°	1.57